Calculated deprotonation enthalpies of CC(C)c1cccc(C(=O)NCC(F)(F)F)c1 (gas phase, 298.15 K, machine-learned potential, ±3 kJ/mol)

ion formed	atom	deprotonation enthalpy (kJ/mol)
CC(C)c1cccc(C(=O)[N-]CC(F)(F)F)c1	N	1429.3